**Heats of reaction (calculated, isolated molecules, 298.15 K, ±1.8 to 4 kJ/mol)**

{"reaction": "OC(S)c1ccncc1 + ClCl = OC(S)c1ccnc(Cl)c1 + Cl", "reaction_enthalpy_kj_per_mol": -128.8, "delta_g_kj_per_mol": -126.1}
{"reaction": "OC(S)c1ccncc1 + O[N+](=O)[O-] = O=[N+]([O-])c1cnccc1C(O)S + O", "reaction_enthalpy_kj_per_mol": -108.4, "delta_g_kj_per_mol": -101.1}
{"reaction": "OC(S)c1ccncc1 = O=C(S)c1ccncc1 + [H][H]", "reaction_enthalpy_kj_per_mol": 38.4, "delta_g_kj_per_mol": 2.9}
{"reaction": "OC(S)c1ccncc1 + C = Cc1ccncc1 + OCS", "reaction_enthalpy_kj_per_mol": 17.7, "delta_g_kj_per_mol": 5.7}
{"reaction": "OC(S)c1ccncc1 + ClCl = OC(S)c1ccncc1Cl + Cl", "reaction_enthalpy_kj_per_mol": -119.4, "delta_g_kj_per_mol": -116.5}
{"reaction": "OC(S)c1ccncc1 + ClCl = OC(S)(Cl)c1ccncc1 + Cl", "reaction_enthalpy_kj_per_mol": -123.8, "delta_g_kj_per_mol": -119.6}
{"reaction": "OC(S)c1ccncc1 + O[N+](=O)[O-] = O=[N+]([O-])c1cc(C(O)S)ccn1 + O", "reaction_enthalpy_kj_per_mol": -119.8, "delta_g_kj_per_mol": -113.7}
{"reaction": "OCCC(O)S = C=CC(O)S + O", "reaction_enthalpy_kj_per_mol": 45.1, "delta_g_kj_per_mol": -2.6}
{"reaction": "OCCC(O)S = O=C(S)CCO + [H][H]", "reaction_enthalpy_kj_per_mol": 37.6, "delta_g_kj_per_mol": 1.1}
{"reaction": "OCCC(O)S = OCC=CS + O", "reaction_enthalpy_kj_per_mol": 52.7, "delta_g_kj_per_mol": 3.2}
{"reaction": "OCCC(O)S = O=CCC(O)S + [H][H]", "reaction_enthalpy_kj_per_mol": 77.8, "delta_g_kj_per_mol": 42.1}
{"reaction": "OCCC(O)S + ClCl = OCCC(O)(S)Cl + Cl", "reaction_enthalpy_kj_per_mol": -129.1, "delta_g_kj_per_mol": -125.1}
{"reaction": "OCCC(O)S + C = CC(O)S + CCO", "reaction_enthalpy_kj_per_mol": 16.0, "delta_g_kj_per_mol": 5.6}
{"reaction": "OCCC(O)S + ClCl = OC(S)CC(O)Cl + Cl", "reaction_enthalpy_kj_per_mol": -146.4, "delta_g_kj_per_mol": -142.7}
{"reaction": "OCCC(O)S + C = CCCO + OCS", "reaction_enthalpy_kj_per_mol": 34.2, "delta_g_kj_per_mol": 22.9}
{"reaction": "C#CC(CCC#N)(OC)OC + C = C#CC(CCC)(OC)OC + C#N", "reaction_enthalpy_kj_per_mol": 42.9, "delta_g_kj_per_mol": 40.9}
{"reaction": "C#CC(CCC#N)(OC)OC + [H][H] = C=CC(CCC#N)(OC)OC", "reaction_enthalpy_kj_per_mol": -185.7, "delta_g_kj_per_mol": -147.2}
{"reaction": "C#CC(CCC#N)(OC)OC + ClCl = C#CC(CC(Cl)C#N)(OC)OC + Cl", "reaction_enthalpy_kj_per_mol": -96.6, "delta_g_kj_per_mol": -92.6}
{"reaction": "C#CC(CCC#N)(OC)OC + O = C#CC(CCC(N)=O)(OC)OC", "reaction_enthalpy_kj_per_mol": -75.9, "delta_g_kj_per_mol": -25.8}
{"reaction": "C#CC(CCC#N)(OC)OC + C = C#CC(CC)(OC)OC + CC#N", "reaction_enthalpy_kj_per_mol": 6.6, "delta_g_kj_per_mol": 2.6}
{"reaction": "C#CC(CCC#N)(OC)OC + ClCl = C#CC(OC)(OC)C(Cl)CC#N + Cl", "reaction_enthalpy_kj_per_mol": -111.7, "delta_g_kj_per_mol": -107.7}
{"reaction": "C#CC(CCC(C)=O)(OC)OC + NO = C#CC(CCC(C)=NO)(OC)OC + O", "reaction_enthalpy_kj_per_mol": -43.3, "delta_g_kj_per_mol": -34.5}
{"reaction": "C#CC(CCC(C)=O)(OC)OC + O = C#CC(CCC(C)(O)O)(OC)OC", "reaction_enthalpy_kj_per_mol": -25.2, "delta_g_kj_per_mol": 28.1}
{"reaction": "C#CC(CCC(C)=O)(OC)OC + C = C#CC(CCC=O)(OC)OC + CC", "reaction_enthalpy_kj_per_mol": 45.2, "delta_g_kj_per_mol": 40.1}
{"reaction": "C#CC(CCC(C)=O)(OC)OC + C#N = C#CC(CCC(C)(O)C#N)(OC)OC", "reaction_enthalpy_kj_per_mol": -39.8, "delta_g_kj_per_mol": 6.9}
{"reaction": "C#CC(CCC(C)=O)(OC)OC + C = C#CC(CC)(OC)OC + CC(C)=O", "reaction_enthalpy_kj_per_mol": 14.5, "delta_g_kj_per_mol": 2.2}
{"reaction": "C#CC(CCC(C)=O)(OC)OC + CO = C#CC(CCC(C)(O)OC)(OC)OC", "reaction_enthalpy_kj_per_mol": -29.5, "delta_g_kj_per_mol": 25.8}
{"reaction": "C#CC(CCC(C)=O)(OC)OC + [H][H] = C#CC(CCC(C)O)(OC)OC", "reaction_enthalpy_kj_per_mol": -49.5, "delta_g_kj_per_mol": -9.7}
{"reaction": "C#CC(CCC(C)=O)(OC)OC + ClCl = C#CC(OC)(OC)C(Cl)CC(C)=O + Cl", "reaction_enthalpy_kj_per_mol": -113.5, "delta_g_kj_per_mol": -110.6}
{"reaction": "C#CC(Cc1ccc(OC)cc1)(OC)OC + ClCl = C#CC(Cc1ccc(OC)cc1Cl)(OC)OC + Cl", "reaction_enthalpy_kj_per_mol": -123.7, "delta_g_kj_per_mol": -120.1}
{"reaction": "C#CC(Cc1ccc(OC)cc1)(OC)OC + ClCl = C#CC(Cc1ccc(OC)c(Cl)c1)(OC)OC + Cl", "reaction_enthalpy_kj_per_mol": -115.1, "delta_g_kj_per_mol": -111.2}
{"reaction": "C#CC(Cc1ccc(OC)cc1)(OC)OC + ClCl = C#CC(OC)(OC)C(Cl)c1ccc(OC)cc1 + Cl", "reaction_enthalpy_kj_per_mol": -109.5, "delta_g_kj_per_mol": -105.8}
{"reaction": "C#CC(Cc1ccc(OC)cc1)(OC)OC + C = C#CC(OC)OC + CCc1ccc(OC)cc1", "reaction_enthalpy_kj_per_mol": 28.7, "delta_g_kj_per_mol": 14.7}
{"reaction": "C#CC(Cc1ccc(OC)cc1)(OC)OC + O[N+](=O)[O-] = C#CC(Cc1ccc(OC)c([N+](=O)[O-])c1)(OC)OC + O", "reaction_enthalpy_kj_per_mol": -106.3, "delta_g_kj_per_mol": -100.9}
{"reaction": "C#CC(Cc1ccc(OC)cc1)(OC)OC + [H][H] = C=CC(Cc1ccc(OC)cc1)(OC)OC", "reaction_enthalpy_kj_per_mol": -181.7, "delta_g_kj_per_mol": -142.6}
{"reaction": "C#CC(Cc1ccc(OC)cc1)(OC)OC + ClCl = C#CC(Cc1ccc(OC)cc1)(OC)OCCl + Cl", "reaction_enthalpy_kj_per_mol": -130.0, "delta_g_kj_per_mol": -126.4}
{"reaction": "C#CC(Cc1ccc(OC)cc1)(OC)OC + C = C#CC + COc1ccc(CC(OC)OC)cc1", "reaction_enthalpy_kj_per_mol": 1.0, "delta_g_kj_per_mol": -6.6}
{"reaction": "C#CCC(Br)(OC)OC + C = C#CC + COC(C)(Br)OC", "reaction_enthalpy_kj_per_mol": 0.8, "delta_g_kj_per_mol": -4.6}
{"reaction": "C#CCC(Br)(OC)OC = C#CC=C(OC)OC + Br", "reaction_enthalpy_kj_per_mol": 66.4, "delta_g_kj_per_mol": 19.1}
{"reaction": "C#CCC(Br)(OC)OC + [H][H] = C=CCC(Br)(OC)OC", "reaction_enthalpy_kj_per_mol": -174.5, "delta_g_kj_per_mol": -137.1}
{"reaction": "C#CCC(Br)(OC)OC + Cl = C#CCC(Cl)(OC)OC + Br", "reaction_enthalpy_kj_per_mol": 7.1, "delta_g_kj_per_mol": 7.1}
{"reaction": "C#CCC(Br)(OC)OC + ClCl = C#CCC(Br)(OC)OCCl + Cl", "reaction_enthalpy_kj_per_mol": -116.2, "delta_g_kj_per_mol": -113.5}
{"reaction": "C#CCC(Br)(OC)OC + ClCl = C#CC(Cl)C(Br)(OC)OC + Cl", "reaction_enthalpy_kj_per_mol": -95.2, "delta_g_kj_per_mol": -92.3}
{"reaction": "C#CCC(Br)(OC)OC + N = C#CCC(N)(OC)OC + Br", "reaction_enthalpy_kj_per_mol": -2.3, "delta_g_kj_per_mol": -0.4}
{"reaction": "C#CCC(Br)(OC)OC + C = C#C + CCC(Br)(OC)OC", "reaction_enthalpy_kj_per_mol": 20.8, "delta_g_kj_per_mol": 21.1}
{"reaction": "C#CCC(C)(OC)OC + [H][H] = C=CCC(C)(OC)OC", "reaction_enthalpy_kj_per_mol": -167.6, "delta_g_kj_per_mol": -130.8}
{"reaction": "C#CCC(C)(OC)OC + ClCl = C#CC(Cl)C(C)(OC)OC + Cl", "reaction_enthalpy_kj_per_mol": -102.7, "delta_g_kj_per_mol": -99.7}
{"reaction": "C#CCC(C)(OC)OC + ClCl = C#CCC(C)(OC)OCCl + Cl", "reaction_enthalpy_kj_per_mol": -126.5, "delta_g_kj_per_mol": -123.4}
{"reaction": "C#CCC(C)(OC)OC + C = C#CC + COC(C)(C)OC", "reaction_enthalpy_kj_per_mol": 7.8, "delta_g_kj_per_mol": 3.6}
{"reaction": "C#CCC(C=C)(OC)OC + C = C#CCC(OC)OC + C=CC", "reaction_enthalpy_kj_per_mol": 21.6, "delta_g_kj_per_mol": 11.1}
{"reaction": "C#CCC(C=C)(OC)OC + Cl = C#CCC(CCCl)(OC)OC", "reaction_enthalpy_kj_per_mol": -62.0, "delta_g_kj_per_mol": -16.5}
{"reaction": "C#CCC(C=C)(OC)OC + ClCl = C#CC(Cl)C(C=C)(OC)OC + Cl", "reaction_enthalpy_kj_per_mol": -95.2, "delta_g_kj_per_mol": -91.6}
{"reaction": "C#CCC(C=C)(OC)OC + Br = C#CCC(CCBr)(OC)OC", "reaction_enthalpy_kj_per_mol": -75.3, "delta_g_kj_per_mol": -29.2}
{"reaction": "C#CCC(C=C)(OC)OC + C=CC=C = C#CCC(OC)(OC)C1CC=CCC1", "reaction_enthalpy_kj_per_mol": -163.3, "delta_g_kj_per_mol": -97.3}
{"reaction": "C#CCC(C=C)(OC)OC + BrBr = C#CCC(OC)(OC)C(Br)CBr", "reaction_enthalpy_kj_per_mol": -103.7, "delta_g_kj_per_mol": -52.5}
{"reaction": "C#CCC(C=C)(OC)OC + O = C#CCC(OC)(OC)C(C)O", "reaction_enthalpy_kj_per_mol": -46.8, "delta_g_kj_per_mol": 2.9}
{"reaction": "C#CCC(C=C)(OC)OC + O = C#CCC(CCO)(OC)OC", "reaction_enthalpy_kj_per_mol": -34.7, "delta_g_kj_per_mol": 15.8}